## Computed enthalpies of isomers (isolated molecules, 298.15 K)

### C7H12BrNSi (±1.9 kJ/mol)

{"isomer": "C[Si](C)(C)c1ccc(Br)[nH]1", "enthalpy_above_the_lowest_of_these_kj_per_mol": 8}
{"isomer": "C[Si](C)(C)c1[nH]ccc1Br", "enthalpy_above_the_lowest_of_these_kj_per_mol": 0}

### C18H21N3OS (±1.4 kJ/mol)

{"isomer": "Nc1cncnc1[C@@H](O)[C@@H]1SCC[C@H]2Cc3ccccc3C[C@@H]21", "enthalpy_above_the_lowest_of_these_kj_per_mol": 6}
{"isomer": "Nc1cncnc1[C@@H](O)[C@@H]1SCC[C@@H]2Cc3ccccc3C[C@H]21", "enthalpy_above_the_lowest_of_these_kj_per_mol": 5}
{"isomer": "Nc1cncnc1[C@@H](O)[C@@H]1SCC[C@H]2Cc3ccccc3C[C@H]21", "enthalpy_above_the_lowest_of_these_kj_per_mol": 4}
{"isomer": "Nc1cncnc1[C@@H](O)[C@@H]1SCC[C@@H]2Cc3ccccc3C[C@@H]21", "enthalpy_above_the_lowest_of_these_kj_per_mol": 0}

### C6H9NO3S (±0.9 kJ/mol)

{"isomer": "CC(=O)O[C@@H](C#N)C[S@@](C)=O", "enthalpy_above_the_lowest_of_these_kj_per_mol": 1}
{"isomer": "CC(=O)O[C@@H](C#N)C[S@](C)=O", "enthalpy_above_the_lowest_of_these_kj_per_mol": 0}

### C11H16N6O2Si (±1.3 kJ/mol)

{"isomer": "C[Si](C)(CCC(=O)c1nnn[nH]1)n1cccc1/C=N\\O", "enthalpy_above_the_lowest_of_these_kj_per_mol": 13}
{"isomer": "C[Si](C)(CCC(=O)c1nnn[nH]1)n1cccc1/C=N/O", "enthalpy_above_the_lowest_of_these_kj_per_mol": 0}

### C4H4N4O2 (±0.8 kJ/mol)

{"isomer": "O=C/C(=N\\O)c1cn[nH]n1", "enthalpy_above_the_lowest_of_these_kj_per_mol": 14}
{"isomer": "O=C/C(=N/O)c1cn[nH]n1", "enthalpy_above_the_lowest_of_these_kj_per_mol": 0}

### C10H21N3O3 (±1.1 kJ/mol)

{"isomer": "C[C@@](CCN)(CNO)[C@H]1NCC[C@H]1C(=O)O", "enthalpy_above_the_lowest_of_these_kj_per_mol": 9}
{"isomer": "C[C@@](CCN)(CNO)[C@@H]1NCC[C@@H]1C(=O)O", "enthalpy_above_the_lowest_of_these_kj_per_mol": 2}
{"isomer": "C[C@@](CCN)(CNO)[C@@H]1NCC[C@H]1C(=O)O", "enthalpy_above_the_lowest_of_these_kj_per_mol": 1}
{"isomer": "C[C@@](CCN)(CNO)[C@H]1NCC[C@@H]1C(=O)O", "enthalpy_above_the_lowest_of_these_kj_per_mol": 0}